**Conformers, computed (gas phase, atoms numbered as in the SMILES, hydrogens last, ±0.4 kJ/mol)**

CN(C)[C@@H]1CC[C@H](c2ccc(C#N)cc2)CC1

conformer	shape	ΔE (kJ/mol)
1	C1-N2-C4-C5 72°; C6-C7-C8-C9 -178°; N2 on C4 equatorial; C8 on C7 axial	0.00
2	C1-N2-C4-C5 179°; C6-C7-C8-C9 -179°; N2 on C4 equatorial; C8 on C7 axial	0.61
3	C1-N2-C4-C5 -179°; C6-C7-C8-C9 -63°; N2 on C4 equatorial; C8 on C7 axial	5.67
4	C1-N2-C4-C5 -58°; C6-C7-C8-C9 -53°	13.17
5	C1-N2-C4-C5 -46°; C6-C7-C8-C9 124°	15.32

CN(C)[C@@H]1CC[C@@H](c2ccc(C#N)cc2)CC1

conformer	shape	ΔE (kJ/mol)
1	C1-N2-C4-C5 180°; C6-C7-C8-C9 62°; N2 on C4 equatorial; C8 on C7 equatorial	0.00
2	C1-N2-C4-C5 -70°; C6-C7-C8-C9 -123°	23.18
3	C1-N2-C4-C5 -69°; C6-C7-C8-C9 -150°	25.00
4	C1-N2-C4-C5 -160°; C6-C7-C8-C9 60°	27.46

COC(=O)[C@H]1C[C@@H](OC(C)=O)OC1=O

conformer	shape	ΔE (kJ/mol)
1	C1-O2-C3-O4 -4°; O2-C3-C5-C6 152°; C6-C7-O8-C9 -161°; C7-O8-C9-C10 -176°	0.00
2	C1-O2-C3-O4 -1°; O2-C3-C5-C6 -128°; C6-C7-O8-C9 -165°; C7-O8-C9-C10 -174°	0.53
3	C1-O2-C3-O4 -2°; O2-C3-C5-C6 173°; C6-C7-O8-C9 -160°; C7-O8-C9-C10 -175°	0.72
4	C1-O2-C3-O4 0°; O2-C3-C5-C6 80°; C6-C7-O8-C9 -81°; C7-O8-C9-C10 -179°	5.46

CC(C)(C)C/C=N/CCN

conformer	shape	ΔE (kJ/mol)
1	C1-C2-C5-C6 -61°; C2-C5-C6-N7 -111°; C6-N7-C8-C9 -125°; N7-C8-C9-N10 -63°; C8-C9-N10-H27 174°	0.00
2	C1-C2-C5-C6 57°; C2-C5-C6-N7 107°; C6-N7-C8-C9 -130°; N7-C8-C9-N10 -64°; C8-C9-N10-H27 174°	0.44
3	C1-C2-C5-C6 -58°; C2-C5-C6-N7 -108°; C6-N7-C8-C9 -124°; N7-C8-C9-N10 -60°; C8-C9-N10-H27 50°	0.58
4	C1-C2-C5-C6 -65°; C2-C5-C6-N7 103°; C6-N7-C8-C9 102°; N7-C8-C9-N10 -71°; C8-C9-N10-H27 -75°	1.59
5	C1-C2-C5-C6 -178°; C2-C5-C6-N7 -108°; C6-N7-C8-C9 -116°; N7-C8-C9-N10 -176°; C8-C9-N10-H27 -173°	4.88

CC(C)(C)C/C=N\CCN

conformer	shape	ΔE (kJ/mol)
1	C1-C2-C5-C6 64°; C2-C5-C6-N7 -110°; C6-N7-C8-C9 175°; N7-C8-C9-N10 -63°; C8-C9-N10-H27 60°	0.00
2	C1-C2-C5-C6 178°; C2-C5-C6-N7 112°; C6-N7-C8-C9 -177°; N7-C8-C9-N10 -63°; C8-C9-N10-H27 60°	0.49
3	C1-C2-C5-C6 -57°; C2-C5-C6-N7 147°; C6-N7-C8-C9 -112°; N7-C8-C9-N10 65°; C8-C9-N10-H27 175°	1.41
4	C1-C2-C5-C6 63°; C2-C5-C6-N7 -110°; C6-N7-C8-C9 178°; N7-C8-C9-N10 -60°; C8-C9-N10-H27 54°	1.57

OC[N@]1C[C@H]1Br

conformer	shape	ΔE (kJ/mol)
1	H7-O1-C2-N3 53°; O1-C2-N3-C4 152°	0.00
2	H7-O1-C2-N3 -55°; O1-C2-N3-C4 -86°	0.03
3	H7-O1-C2-N3 178°; O1-C2-N3-C4 -85°	14.61